Reaction energies, computed (gas phase, 298.15 K, ±2 to 5 kJ/mol):

reaction: type | ΔH (kJ/mol) | ΔG (kJ/mol) | log10 K
CC(CC(=O)O)C(N)=O + ClCl -> CC(C(N)=O)C(Cl)C(=O)O + Cl: chlorination of a saturated carbon | -104 | -103 | 18.1
CC(CC(=O)O)C(N)=O -> CC(C)C(N)=O + O=C=O: loss of carbon dioxide | -20 | -69 | 12.1
CC(CC(=O)O)C(N)=O + ClCl -> CC(Cl)(CC(=O)O)C(N)=O + Cl: chlorination of a saturated carbon | -123 | -119 | 20.8
CC(CC(=O)O)C(N)=O + O -> CC(CC(=O)O)C(=O)O + N: hydrolysis of the C(=O)-N bond | 7 | 6 | -1.1
O=S(=O)(Nc1ccccn1)c1nnc(C(F)F)s1 + O[N+](=O)[O-] -> O=[N+]([O-])c1ccnc(NS(=O)(=O)c2nnc(C(F)F)s2)c1 + O: nitration of the aromatic ring with nitric acid | -109 | -102 | 17.8
O=S(=O)(Nc1ccccn1)c1nnc(C(F)F)s1 + ClCl -> O=S(=O)(Nc1cccc(Cl)n1)c1nnc(C(F)F)s1 + Cl: chlorination of the aromatic ring | -124 | -121 | 21.2
O=S(=O)(Nc1ccccn1)c1nnc(C(F)F)s1 + C -> Cc1nnc(S(=O)(=O)Nc2ccccn2)s1 + FCF: exchange of groups with methane | 0 | -10 | 1.7
O=S(=O)(Nc1ccccn1)c1nnc(C(F)F)s1 + ClCl -> O=S(=O)(Nc1ncccc1Cl)c1nnc(C(F)F)s1 + Cl: chlorination of the aromatic ring | -113 | -110 | 19.3
CC(=O)OC(C[N+](=O)[O-])N(C)C + ClCl -> CC(=O)OC(C[N+](=O)[O-])N(C)CCl + Cl: chlorination of a saturated carbon | -124 | -119 | 20.9
CC(=O)OC(C[N+](=O)[O-])N(C)C + C -> CC(=O)OC(C)N(C)C + C[N+](=O)[O-]: exchange of groups with methane | 9 | -3 | 0.6
CC(=O)OC(C[N+](=O)[O-])N(C)C + ClCl -> CC(=O)OC(Cl)(C[N+](=O)[O-])N(C)C + Cl: chlorination of a saturated carbon | -116 | -108 | 19.0
CC(=O)OC(C[N+](=O)[O-])N(C)C + O -> CC(=O)O + CN(C)C(O)C[N+](=O)[O-]: hydrolysis of the C(=O)-O bond | 8 | 4 | -0.7
C=CC1CC1C(=C)C + O -> C=C(C)C1CC1CCO: addition of water to the C=C bond | -34 | 12 | -2.2
C=CC1CC1C(=C)C + C=CC=C -> C=C(C)C1CC1C1CC=CCC1: Diels-Alder reaction with 1,3-butadiene | -165 | -104 | 18.2
C=CC1CC1C(=C)C + ClCl -> C=CC1CC1C(=C)CCl + Cl: chlorination of a saturated carbon | -115 | -113 | 19.7
C=CC1CC1C(=C)C + [H][H] -> C=CC1CC1C(C)C: hydrogenation of the C=C bond | -116 | -79 | 13.9
O=C(O)COCc1ccccc1 + ClCl -> O=C(O)C(Cl)OCc1ccccc1 + Cl: chlorination of a saturated carbon | -122 | -119 | 20.8
O=C(O)COCc1ccccc1 + O[N+](=O)[O-] -> O=C(O)COCc1ccccc1[N+](=O)[O-] + O: nitration of the aromatic ring with nitric acid | -119 | -111 | 19.5
O=C(O)COCc1ccccc1 + O[N+](=O)[O-] -> O=C(O)COCc1ccc([N+](=O)[O-])cc1 + O: nitration of the aromatic ring with nitric acid | -127 | -121 | 21.2
O=C(O)COCc1ccccc1 + ClCl -> O=C(O)COC(Cl)c1ccccc1 + Cl: chlorination of a saturated carbon | -137 | -135 | 23.6
NC(=O)N1CCC(C=O)C1 + CN -> CN=CC1CCN(C(N)=O)C1 + O: imine formation with methylamine | -20 | -15 | 2.7
NC(=O)N1CCC(C=O)C1 + C -> C=O + CC1CCN(C(N)=O)C1: exchange of groups with methane | 42 | 36 | -6.4
NC(=O)N1CCC(C=O)C1 + O -> N + O=CC1CCN(C(=O)O)C1: hydrolysis of the C(=O)-N bond | -2 | -2 | 0.4
NC(=O)N1CCC(C=O)C1 + [H][H] -> NC(=O)N1CCC(CO)C1: hydrogenation of the C=O bond | -72 | -35 | 6.2